Acidities (calculated, isolated molecules, 298.15 K, ±0.5 kcal/mol)

CCC1CCC([N+](=O)[O-])C1

| ion formed | atom | deprotonation enthalpy (kcal/mol) |
| --- | --- | --- |
| CCC1CC[C-]([N+](=O)[O-])C1 | C | 354.8 |

COC(=O)C1CCC(C(=O)O)C1

| ion formed | atom | deprotonation enthalpy (kcal/mol) |
| --- | --- | --- |
| COC(=O)C1CCC(C(=O)[O-])C1 | O | 341.2 |
| COC(=O)[C-]1CCC(C(=O)O)C1 | C | 359.4 |
| COC(=O)C1CC[C-](C(=O)O)C1 | C | 365.3 |

COC(=O)C1CCC(C(=O)OC)C1

| ion formed | atom | deprotonation enthalpy (kcal/mol) |
| --- | --- | --- |
| COC(=O)[C-]1CCC(C(=O)OC)C1 | C | 368.3 |

COC(=O)C1CCC(C(C)=O)C1

| ion formed | atom | deprotonation enthalpy (kcal/mol) |
| --- | --- | --- |
| [CH2-]C(=O)C1CCC(C(=O)OC)C1 | C | 362.3 |
| COC(=O)C1CC[C-](C(C)=O)C1 | C | 365.7 |
| COC(=O)[C-]1CCC(C(C)=O)C1 | C | 365.8 |

COC(=O)C1CCC(C=O)C1

| ion formed | atom | deprotonation enthalpy (kcal/mol) |
| --- | --- | --- |
| COC(=O)C1CC[C-](C=O)C1 | C | 360.9 |
| COC(=O)[C-]1CCC(C=O)C1 | C | 364.9 |